**Bonds broken and formed, calculated (gas phase, 298.15 K, bond dissociation enthalpies in kJ/mol, ±2 kJ/mol)**

COCC(C)(C)OC(C)=O + S → CS + COCC(C)OC(C)=O: ΔH 28.3 kJ/mol
  broken: C-C in COCC(C)(C)OC(C)=O 375.6, S-H in S 380.5
  formed: C-S in CS 311.1, C-H in COCC(C)OC(C)=O 416.7

CC(=O)c1cccc(C=CCN(C)C)c1 + OO → CO + CN(C)CC=Cc1cccc(C(=O)O)c1: ΔH -277.4 kJ/mol
  broken: C-C in CC(=O)c1cccc(C=CCN(C)C)c1 355.5, O-O in OO 209.5
  formed: C-O in CO 384.1, C-O in CN(C)CC=Cc1cccc(C(=O)O)c1 458.3